Calculated bonds broken and formed (gas phase, 298.15 K, bond dissociation enthalpies in kJ/mol, ±2 kJ/mol)

CSCSCCN + methane (C) -> CCSCSC + methylamine (CN): ΔH 22.6 kJ/mol
  broken: C-C in CSCSCCN 320.0, C-H in methane (C) 438.0
  formed: C-C in CCSCSC 347.6, C-H in methylamine (CN) 387.8

CSCSCCc1ccccc1 + ammonia (N) -> CSCSCN + toluene (Cc1ccccc1): ΔH 39.0 kJ/mol
  broken: C-C in CSCSCCc1ccccc1 302.0, N-H in ammonia (N) 448.6
  formed: C-N in CSCSCN 336.9, C-H in toluene (Cc1ccccc1) 374.7